Bond dissociation enthalpy by substituent (computed, isolated molecules, 298.15 K, from a machine-learned potential, ±2 kJ/mol)

substituent       molecule               product                      bond dissociation enthalpy (kJ/mol)
H                 COC(C)(O)C#N           CO[C](C)C#N + [OH]           361.8
trifluoromethoxy  COC(O)(C#N)COC(F)(F)F  CO[C](C#N)COC(F)(F)F + [OH]  365.0
acetoxy           COC(O)(C#N)COC(C)=O    CO[C](C#N)COC(C)=O + [OH]    374.7
hydroxy           COC(O)(C#N)CO          CO[C](C#N)CO + [OH]          378.3
methoxymethyl     COCCC(O)(C#N)OC        COCC[C](C#N)OC + [OH]        378.4

substituent     molecule                   product                           bond dissociation enthalpy (kJ/mol)
trimethylsilyl  C[Si](C)(C)C(=O)Cc1ccncc1  C[Si](C)(C)[C]=O + [CH2]c1ccncc1  266.6
H               O=CCc1ccncc1               [CH]=O + [CH2]c1ccncc1            297.4
4-methylphenyl  Cc1ccc(C(=O)Cc2ccncc2)cc1  Cc1ccc([C]=O)cc1 + [CH2]c1ccncc1  301.9
chloro          O=C(Cl)Cc1ccncc1           O=[C]Cl + [CH2]c1ccncc1           308.6
hydroxymethyl   O=C(CO)Cc1ccncc1           O=[C]CO + [CH2]c1ccncc1           310.9